Calculated geometry (gas phase, Å, at the energy minimum)

COC(=O)CC(C)(C)C(N)=O, C7H13NO3:

24
COC(=O)CC(C)(C)C(N)=O
C 0.91 0.01 -0.50
H 1.83 0.57 -0.28
C 0.81 -1.13 0.47
O -1.48 -0.61 -1.87
C 1.90 -2.99 1.36
C -0.10 1.98 -1.61
O -0.16 -1.39 1.15
C -0.29 0.95 -0.49
H 1.08 -3.66 1.09
H 2.86 -3.49 1.24
H 0.49 2.22 1.05
H -0.94 2.67 -1.64
C -1.52 0.12 -0.89
C -0.43 1.67 0.85
H -0.00 1.49 -2.57
H 0.81 2.57 -1.42
O 1.94 -1.86 0.49
H -1.24 2.39 0.82
H -3.41 -0.33 -0.39
H 1.03 -0.43 -1.49
H -2.60 0.63 0.77
H -0.59 0.97 1.67
N -2.67 0.32 -0.18
H 1.77 -2.67 2.39

Rotational constants (GHz): 1.808, 0.720, 0.669

COC(=O)CC(C)(C)C1CC1, C9H16O2:

27
COC(=O)CC(C)(C)C1CC1
C 0.23 0.45 1.96
H 2.04 2.06 0.59
H 2.01 -0.04 -1.68
H -0.11 1.17 -1.44
C -0.73 -1.64 -0.10
H -2.11 -0.08 -0.52
H -0.11 -2.97 -2.97
C 1.72 1.75 -0.39
O -0.76 -1.83 -1.44
H 1.04 -2.86 -1.60
H -2.08 -0.63 1.17
H -0.71 2.86 1.13
O -0.17 -2.40 0.65
C -0.50 0.76 0.66
H -0.41 -3.87 -1.46
H -0.50 0.32 2.76
H 0.89 1.27 2.24
C -0.01 -2.96 -1.89
H 2.06 -0.38 0.10
H -2.08 1.87 1.65
C -1.46 -0.39 0.30
H 0.81 -0.47 1.90
H 1.99 2.43 -1.19
H -1.88 2.28 -0.05
C 1.74 0.28 -0.69
C -1.35 2.02 0.86
C 0.43 1.00 -0.52

Rotational constants (GHz): 1.604, 0.842, 0.710